A distorted molecule, calculated positions (Å) and forces (kcal/mol/Å, ±0.2). Atoms in the order of the SMILES, hydrogens last

# CP(C)CNC(=O)[C@H](N)c1ccc(F)cc1

Energy above the relaxed shape: 13.4 kcal/mol

32
positions, forces
C -0.892 2.085 2.189 49.3 50.3 9.5
P -0.217 3.110 0.763 12.8 -14.7 22.7
C 1.282 2.071 0.391 -15.4 11.5 -21.9
C -1.352 2.538 -0.535 -18.6 -8.0 -15.3
N -1.574 1.104 -0.691 42.0 34.6 -43.8
C -0.868 0.391 -1.596 26.2 20.8 -23.9
O -0.094 0.882 -2.453 -34.6 -19.8 36.7
C -1.012 -1.115 -1.448 20.5 -18.4 -20.5
N -2.265 -1.507 -0.798 -6.2 62.2 -22.2
C 0.248 -1.604 -0.663 -86.9 10.7 19.7
C 1.421 -1.730 -1.301 60.4 -9.2 2.6
C 2.579 -2.100 -0.549 -23.5 17.5 -51.6
C 2.419 -2.323 0.766 32.4 -11.5 39.1
F 3.513 -2.690 1.502 -10.3 4.2 -7.6
C 1.234 -2.193 1.442 -45.6 -3.3 18.8
C 0.082 -1.846 0.725 52.6 -2.1 -23.8
H -1.853 2.456 2.427 -25.0 4.4 8.0
H -0.878 1.061 1.975 -1.7 -35.3 -6.3
H -0.205 2.303 3.057 -17.7 -8.4 -17.7
H 1.006 1.028 0.309 0.5 -7.0 2.4
H 2.040 2.204 1.137 6.7 2.1 10.0
H 1.680 2.380 -0.587 -1.3 -1.3 7.6
H -0.983 2.902 -1.492 0.8 -0.5 -1.0
H -2.324 3.011 -0.371 2.4 1.2 1.6
H -2.074 0.588 -0.052 -30.2 -27.3 38.6
H -0.904 -1.497 -2.495 -3.4 3.7 16.9
H -3.061 -1.306 -1.423 15.7 -4.6 11.7
H -2.270 -2.452 -0.600 0.4 -52.1 9.6
H 1.515 -1.511 -2.356 -1.1 0.0 0.8
H 3.533 -2.133 -1.046 4.7 -5.1 3.4
H 1.137 -2.414 2.515 9.3 3.2 -14.1
H -0.869 -1.750 1.178 -15.1 2.1 9.8

Bond to hydrogen, length, relaxed length, force on H away from its neighbour:
C1–H17 1.057 1.090 26.1
C1–H18 1.046 1.092 35.8
C1–H19 1.128 1.090 -26.0
C3–H20 1.082 1.091 6.4
C3–H21 1.072 1.090 12.0
C3–H22 1.100 1.088 -7.6
C4–H23 1.088 1.090 1.0
C4–H24 1.093 1.091 -1.4
N5–H25 0.962 1.006 56.0
C8–H26 1.120 1.094 -17.4
N9–H27 1.032 1.011 -20.1
N9–H28 0.966 1.012 53.0
C11–H29 1.082 1.082 -0.9
C12–H30 1.076 1.080 2.8
C15–H31 1.100 1.080 -15.2
C16–H32 1.058 1.082 18.0